Calculated positions (Å) and forces (eV/Å, ±0.009), distorted molecules. Atoms in the order of the SMILES, hydrogens last

# C#CCCOC(=O)OCCF

Energy above the relaxed shape: 10.836 eV

atom	x (Å)	y (Å)	z (Å)	Fx (eV/Å)	Fy (eV/Å)	Fz (eV/Å)
C1	0.034	-4.028	2.822	-0.271	-0.572	0.249
C2	0.492	-3.252	2.061	1.629	2.388	-1.257
C3	1.029	-2.112	1.389	-16.275	4.433	2.179
C4	-0.030	-1.716	-0.010	19.596	-9.003	-2.734
O5	0.667	-0.752	-0.865	-4.646	0.848	2.927
C6	-0.050	0.384	-0.481	6.507	5.642	1.505
O7	-0.559	0.815	0.614	0.586	-3.190	-4.924
O8	0.815	1.323	-1.293	-4.065	1.637	1.840
C9	0.418	2.892	-1.018	-12.720	-9.598	10.992
C10	-1.021	3.106	-1.684	3.235	-6.448	9.133
F11	-0.816	3.047	-2.862	0.570	-0.001	-10.884
H12	-0.541	-4.769	3.180	-1.299	-2.043	1.391
H13	1.893	-2.016	1.209	11.746	0.928	-2.962
H14	0.613	-1.019	1.982	1.684	-3.239	-0.948
H15	0.258	-2.701	-0.608	-1.771	1.776	1.108
H16	-0.865	-1.506	0.072	-14.203	3.122	2.282
H17	1.081	3.212	-1.478	11.097	6.310	-6.877
H18	0.262	2.928	0.382	1.011	0.312	-4.602
H19	-1.315	3.935	-1.305	-2.589	5.870	1.927
H20	-1.636	2.252	-1.286	0.178	0.827	-0.346

# N=C(Cc1ccccc1)OC[N+](=O)[O-]

Energy above the relaxed shape: 1.841 eV

atom	x (Å)	y (Å)	z (Å)	Fx (eV/Å)	Fy (eV/Å)	Fz (eV/Å)
N1	0.074	-0.705	1.489	3.981	0.474	-1.346
C2	1.083	-0.423	0.659	-5.487	-0.659	1.502
C3	0.989	0.063	-0.809	0.210	-0.173	2.645
C4	-0.423	0.130	-1.269	-0.407	2.620	0.042
C5	-0.968	-0.806	-2.062	1.242	-3.206	-0.703
C6	-2.288	-0.749	-2.483	0.643	-0.424	-0.489
C7	-2.987	0.350	-2.166	-4.843	1.634	-1.561
C8	-2.472	1.441	-1.478	-2.423	-0.698	0.077
C9	-1.251	1.284	-1.000	4.218	0.136	1.970
O10	2.296	-0.559	1.092	3.231	-0.094	0.336
C11	2.542	-0.836	2.454	-2.375	-0.604	-0.567
N12	2.305	0.481	3.209	1.946	-9.301	7.086
O13	2.054	1.461	2.743	-1.626	6.841	-3.407
O14	2.423	0.176	4.482	-0.247	1.453	-2.886
H15	-0.787	-0.650	1.021	-1.338	0.324	-0.853
H16	1.651	-0.601	-1.308	0.172	-0.693	-1.072
H17	1.522	1.004	-0.772	-0.178	0.528	-0.286
H18	-0.325	-1.704	-2.292	-0.894	0.966	0.028
H19	-2.711	-1.488	-3.122	-0.161	-0.549	-0.127
H20	-4.112	0.476	-2.538	2.525	-0.543	0.772
H21	-3.168	2.206	-1.150	0.460	0.254	-0.271
H22	-0.820	2.040	-0.332	-0.103	-0.180	-0.312
H23	1.777	-1.637	2.830	1.531	1.817	-0.427
H24	3.581	-1.107	2.597	-0.076	0.078	-0.149